# Calculated vibrations (isolated molecules, harmonic)

## CC(C)c1cnnc(C(C)C)c1, C10H16N2

Vibrational wavenumbers, cm⁻¹: 26, 31, 106, 138, 139, 225, 230, 234, 260, 270, 294, 307, 311, 318, 454, 468, 499, 574, 609, 660, 730, 785, 850, 908, 916, 933, 936, 947, 960, 977, 979, 1036, 1079, 1088, 1129, 1140, 1142, 1161, 1194, 1211, 1224, 1283, 1348, 1351, 1352, 1379, 1399, 1404, 1415, 1422, 1430, 1467, 1492, 1493, 1498, 1500, 1508, 1510, 1516, 1523, 1586, 1639, 3034, 3034, 3035, 3036, 3038, 3040, 3109, 3111, 3114, 3114, 3120, 3122, 3125, 3129, 3172, 3174
Zero-point energy: 643 kJ/mol
Entropy at 298.15 K (vibrations below 60 cm^-1 counted as 60): 462.1 J/(mol K)
Rotational constants (GHz): 1.658, 0.539, 0.492

## CC(C)c1cnnc(C(N)=O)c1, C8H11N3O

Vibrational wavenumbers, cm⁻¹: 27, 60, 109, 132, 172, 234, 242, 267, 291, 309, 326, 380, 427, 459, 492, 572, 586, 625, 656, 725, 756, 801, 872, 935, 940, 941, 973, 979, 1044, 1084, 1103, 1123, 1137, 1140, 1193, 1226, 1271, 1336, 1351, 1402, 1406, 1421, 1426, 1478, 1494, 1499, 1511, 1518, 1584, 1603, 1642, 1767, 3037, 3038, 3041, 3113, 3118, 3121, 3123, 3178, 3205, 3592, 3743
Zero-point energy: 493 kJ/mol
Entropy at 298.15 K (vibrations below 60 cm^-1 counted as 60): 444.5 J/(mol K)
Rotational constants (GHz): 1.648, 0.603, 0.487

## CC(C)c1cnnc(OCOB(O)Cc2nnon2)n1, C9H13BN6O4

Vibrational wavenumbers, cm⁻¹: 21, 22, 32, 39, 44, 56, 68, 104, 127, 148, 188, 201, 226, 260, 264, 297, 308, 311, 337, 349, 421, 462, 486, 493, 529, 569, 595, 611, 657, 659, 702, 721, 723, 739, 785, 792, 821, 862, 890, 915, 938, 940, 959, 975, 983, 1032, 1047, 1063, 1066, 1093, 1106, 1136, 1154, 1164, 1174, 1191, 1216, 1228, 1270, 1311, 1323, 1344, 1346, 1382, 1396, 1402, 1418, 1428, 1443, 1461, 1465, 1490, 1493, 1498, 1508, 1522, 1535, 1579, 1599, 1606, 3038, 3042, 3048, 3052, 3106, 3113, 3118, 3120, 3124, 3133, 3184, 3202, 3901
Zero-point energy: 654 kJ/mol
Entropy at 298.15 K (vibrations below 60 cm^-1 counted as 60): 594.8 J/(mol K)
Rotational constants (GHz): 0.478, 0.277, 0.229

## CC(C)c1cnnc2c1[C@](F)(SCNN)[C@H]2C#Cc1nnc(Cl)[nH]1, C14H15ClFN7S

Vibrational wavenumbers, cm⁻¹: 13, 16, 24, 40, 47, 62, 69, 76, 94, 105, 120, 132, 170, 184, 228, 230, 242, 246, 262, 268, 284, 304, 326, 332, 353, 371, 388, 415, 447, 452, 477, 498, 504, 532, 534, 546, 583, 601, 644, 649, 674, 684, 718, 725, 755, 760, 810, 870, 890, 923, 934, 943, 962, 976, 980, 986, 1006, 1012, 1024, 1064, 1071, 1076, 1102, 1132, 1137, 1167, 1185, 1198, 1214, 1221, 1235, 1264, 1277, 1292, 1314, 1322, 1340, 1370, 1399, 1408, 1410, 1428, 1432, 1446, 1449, 1480, 1492, 1500, 1505, 1513, 1517, 1562, 1611, 1655, 1682, 2321, 3033, 3037, 3040, 3067, 3098, 3113, 3119, 3120, 3125, 3144, 3167, 3490, 3506, 3594, 3662
Zero-point energy: 763 kJ/mol
Entropy at 298.15 K (vibrations below 60 cm^-1 counted as 60): 684.5 J/(mol K)
Rotational constants (GHz): 0.318, 0.103, 0.087

## CC(C)c1cnnnc1, C6H9N3

Vibrational wavenumbers, cm⁻¹: 33, 119, 199, 230, 266, 269, 304, 368, 459, 551, 579, 673, 791, 798, 915, 935, 941, 950, 978, 985, 1053, 1089, 1108, 1140, 1182, 1206, 1268, 1350, 1353, 1392, 1407, 1417, 1429, 1494, 1500, 1511, 1517, 1574, 1620, 3037, 3038, 3041, 3113, 3117, 3124, 3126, 3176, 3180
Zero-point energy: 388 kJ/mol
Entropy at 298.15 K (vibrations below 60 cm^-1 counted as 60): 377.5 J/(mol K)
Rotational constants (GHz): 3.591, 1.104, 1.030

## CC(C)c1cnoc1, C6H9NO

Vibrational wavenumbers, cm⁻¹: 44, 140, 188, 233, 272, 320, 418, 473, 617, 632, 682, 842, 895, 898, 905, 931, 933, 975, 1014, 1074, 1143, 1146, 1186, 1220, 1267, 1347, 1365, 1405, 1409, 1426, 1478, 1494, 1498, 1511, 1517, 1658, 3034, 3035, 3042, 3106, 3112, 3123, 3125, 3243, 3269
Zero-point energy: 375 kJ/mol
Entropy at 298.15 K (vibrations below 60 cm^-1 counted as 60): 362.7 J/(mol K)
Rotational constants (GHz): 4.441, 1.333, 1.311